# Tautomeric equilibria, computed (gas phase, 298.15 K, ±1.9 kJ/mol)

tautomer A,tautomer B,ΔH (A to B) (kJ/mol),ΔG (A to B) (kJ/mol),B at equilibrium (%)
NC(=O)COC(O)C(=O)Br,NC(=O)COC(=O)C(O)Br,-47.8,-46.4,>99
NC(O)=COC(O)=C(O)Br,NC(=O)COC(=O)C(O)Br,-226.0,-224.7,>99
N=C(O)COC(O)=C(O)Br,NC(=O)COC(=O)C(O)Br,-175.8,-179.0,>99
NC(O)=COC(O)C(=O)Br,NC(=O)COC(=O)C(O)Br,-144.6,-144.2,>99
C=C(O)Oc1ccc(Br)c([N+](=O)[O-])c1,CC(=O)Oc1ccc(Br)c([N+](=O)[O-])c1,-104.2,-105.6,>99